# Isomers, computed (isolated molecules, 298.15 K)

## C17H22N4SSi (±0.3 kcal/mol)

isomer	enthalpy above the lowest of these (kcal/mol)
C#CCN(CC)c1cnc(/N=C/c2ccc([Si](C)(C)C)nc2)s1	0.0
C#CCN(CC)c1cnc(/N=C\c2ccc([Si](C)(C)C)nc2)s1	7.5

## C13H18N2O (±0.7 kcal/mol)

isomer	enthalpy above the lowest of these (kcal/mol)
CC(C)(C)C[C@@](O)(C#N)c1ccc(N)cc1	0.0
CC(=O)NN1CC[C@@H](Cc2ccccc2)C1	11.6